# Effects of one substituent, computed (isolated molecules, 298.15 K, machine-learned potential, ±2 kJ/mol)

## Bond dissociation enthalpy

substituent: molecule | product | bond dissociation enthalpy (kJ/mol)
- vinyl: C=CC(O)C(=O)OCC(N)=O | C=C[C](O)C(=O)OCC(N)=O + [H] | 309.3
- ethynyl: C#CC(O)C(=O)OCC(N)=O | C#C[C](O)C(=O)OCC(N)=O + [H] | 313.8
- nitro: NC(=O)COC(=O)C(O)[N+](=O)[O-] | NC(=O)COC(=O)[C](O)[N+](=O)[O-] + [H] | 377.8
- cyano: N#CC(O)C(=O)OCC(N)=O | N#C[C](O)C(=O)OCC(N)=O + [H] | 331.3
- tert-butyl: CC(C)(C)C(O)C(=O)OCC(N)=O | CC(C)(C)[C](O)C(=O)OCC(N)=O + [H] | 351.9
- fluoro: NC(=O)COC(=O)C(O)F | NC(=O)COC(=O)[C](O)F + [H] | 382.1
- acetamido: CC(=O)NC(O)C(=O)OCC(N)=O | CC(=O)N[C](O)C(=O)OCC(N)=O + [H] | 353.1
- acetyl: CC(=O)C(O)C(=O)OCC(N)=O | CC(=O)[C](O)C(=O)OCC(N)=O + [H] | 334.9
- methyl: CC(O)C(=O)OCC(N)=O | C[C](O)C(=O)OCC(N)=O + [H] | 342.0
- amino: NC(=O)COC(=O)C(N)O | N[C](O)C(=O)OCC(N)=O + [H] | 334.7
- bromo: NC(=O)COC(=O)C(O)Br | NC(=O)COC(=O)[C](O)Br + [H] | 384.1
- hydroxymethyl: NC(=O)COC(=O)C(O)CO | NC(=O)COC(=O)[C](O)CO + [H] | 366.3

- trifluoromethyl: O=C(NCC1CC1)NCC(F)(F)F | O=C([N]CC(F)(F)F)NCC1CC1 + [H] | 428.6
- acetyl: CC(=O)CNC(=O)NCC1CC1 | CC(=O)C[N]C(=O)NCC1CC1 + [H] | 433.6
- methylsulfonyl: CS(=O)(=O)CNC(=O)NCC1CC1 | CS(=O)(=O)C[N]C(=O)NCC1CC1 + [H] | 440.9
- chloro: O=C(NCCl)NCC1CC1 | O=C([N]CCl)NCC1CC1 + [H] | 438.0
- mercapto: O=C(NCS)NCC1CC1 | O=C([N]CS)NCC1CC1 + [H] | 424.9
- methyl: CCNC(=O)NCC1CC1 | CC[N]C(=O)NCC1CC1 + [H] | 423.5
- methoxy: COCNC(=O)NCC1CC1 | COC[N]C(=O)NCC1CC1 + [H] | 435.3
- formyl: O=CCNC(=O)NCC1CC1 | O=CC[N]C(=O)NCC1CC1 + [H] | 433.9
- carboxy: O=C(O)CNC(=O)NCC1CC1 | O=C(O)C[N]C(=O)NCC1CC1 + [H] | 427.1
- ethyl: CCCNC(=O)NCC1CC1 | CCC[N]C(=O)NCC1CC1 + [H] | 422.9
- dimethylamino: CN(C)CNC(=O)NCC1CC1 | CN(C)C[N]C(=O)NCC1CC1 + [H] | 437.5
- H: CNC(=O)NCC1CC1 | C[N]C(=O)NCC1CC1 + [H] | 422.9

## Deprotonation enthalpy

substituent: molecule | product | deprotonation enthalpy (kJ/mol)
- phenyl: NCC(=O)NCc1ccccc1 | NCC(=O)[N-]Cc1ccccc1 | 1479.1
- acetyl: CC(=O)CNC(=O)CN | CC(=O)C[N-]C(=O)CN | 1461.9
- vinyl: C=CCNC(=O)CN | C=CC[N-]C(=O)CN | 1487.2
- aminomethyl: NCCNC(=O)CN | NCC[N-]C(=O)CN | 1486.9
- benzyl: NCC(=O)NCCc1ccccc1 | NCC(=O)[N-]CCc1ccccc1 | 1486.3
- H: CNC(=O)CN | C[N-]C(=O)CN | 1502.4
- 4-(trifluoromethyl)phenyl: NCC(=O)NCc1ccc(C(F)(F)F)cc1 | NCC(=O)[N-]Cc1ccc(C(F)(F)F)cc1 | 1455.7
- mercapto: NCC(=O)NCS | NCC(=O)[N-]CS | 1462.0
- formyl: NCC(=O)NCC=O | NCC(=O)[N-]CC=O | 1460.7
- methylsulfonyl: CS(=O)(=O)CNC(=O)CN | CS(=O)(=O)C[N-]C(=O)CN | 1426.5
- propargyl: C#CCCNC(=O)CN | C#CCC[N-]C(=O)CN | 1490.5
- carbamoyl: NCC(=O)NCC(N)=O | NCC(=O)[N-]CC(N)=O | 1446.7